**Conformers (calculated, gas phase, atoms numbered as in the SMILES, hydrogens last, ±0.4 kJ/mol)**

CC(=O)[C@]1(S(N)(=O)=O)CCC[C@@](C(C)=O)(S(C)(=O)=O)SC1:

| conformer | shape | ΔE (kJ/mol) |
| --- | --- | --- |
| 1 | C1-C2-C4-S5 101°; C2-C4-S5-N6 63°; C4-S5-N6-H25 79°; C11-C12-C13-C14 24°; C11-C12-S16-C17 177° | 0.0 |
| 2 | C1-C2-C4-S5 -71°; C2-C4-S5-N6 -60°; C4-S5-N6-H25 117°; C11-C12-C13-C14 22°; C11-C12-S16-C17 176° | 3.6 |
| 3 | C1-C2-C4-S5 -71°; C2-C4-S5-N6 -62°; C4-S5-N6-H25 117°; C11-C12-C13-C14 -151°; C11-C12-S16-C17 -52° | 5.7 |
| 4 | C1-C2-C4-S5 -71°; C2-C4-S5-N6 68°; C4-S5-N6-H25 117°; C11-C12-C13-C14 -149°; C11-C12-S16-C17 -51° | 11.0 |
| 5 | C1-C2-C4-S5 166°; C2-C4-S5-N6 59°; C4-S5-N6-H25 -84°; C11-C12-C13-C14 -151°; C11-C12-S16-C17 -53° | 11.9 |

O=S(=O)(c1nnc(/C=N/O)o1)[C@H]1CC[C@H]2Sc3cc[nH]c3C[C@@H]2C1:

| conformer | shape | ΔE (kJ/mol) |
| --- | --- | --- |
| 1 | O1-S2-C4-N5 22°; N6-C7-C8-N9 179°; C8-N9-O10-H26 179°; O1-S2-C12-C13 174° | 0.0 |
| 2 | O1-S2-C4-N5 -156°; N6-C7-C8-N9 -179°; C8-N9-O10-H26 173°; O1-S2-C12-C13 179° | 0.8 |
| 3 | O1-S2-C4-N5 101°; N6-C7-C8-N9 180°; C8-N9-O10-H26 -180°; O1-S2-C12-C13 55° | 3.6 |
| 4 | O1-S2-C4-N5 135°; N6-C7-C8-N9 -180°; C8-N9-O10-H26 -180°; O1-S2-C12-C13 -51° | 5.1 |
| 5 | O1-S2-C4-N5 138°; N6-C7-C8-N9 180°; C8-N9-O10-H26 180°; O1-S2-C12-C13 -51° | 5.1 |